Calculated tautomeric equilibria (gas phase, 298.15 K, from a machine-learned potential, ±2 kJ/mol)

tautomer A,tautomer B,ΔH (A to B) (kJ/mol),ΔG (A to B) (kJ/mol),B at equilibrium (%)
NCN1CCOC(C(N)=O)C1,N=C(O)C1CN(CN)CCO1,54.0,55.1,<1
NCN1CCOC(C(N)=O)C1,NCN1CCOC(=C(N)O)C1,109.9,108.0,<1
NCN1CCOC([N+](=O)[O-])C1,NCN1CCOC(=[N+]([O-])O)C1,66.3,63.9,<1
NN1CCOC(C(=O)O)C1,NN1CCOC(=C(O)O)C1,100.8,97.3,<1
NN1CCOC(C=O)C1,NN1CCOC(=CO)C1,22.6,24.8,<1